**Geometry and vibrations (calculated, isolated molecules, Å, at the energy minimum)**

**CN(C)[C@]1(C(=O)O)C[C@H](N)OO1, C6H12N2O4**

Frequencies (harmonic, cm-1): 46, 78, 110, 159, 172, 222, 240, 245, 266, 345, 354, 377, 406, 416, 451, 497, 524, 594, 640, 669, 750, 758, 802, 832, 866, 877, 911, 931, 990, 1042, 1071, 1102, 1130, 1152, 1154, 1185, 1197, 1246, 1273, 1303, 1315, 1338, 1343, 1389, 1432, 1450, 1477, 1495, 1503, 1508, 1513, 1527, 1673, 1830, 2984, 3009, 3099, 3100, 3101, 3114, 3145, 3147, 3164, 3514, 3607, 3716
Zero-point energy: 519.6 kJ/mol
Entropy at 298.15 K (vibrations below 60 cm^-1 counted as 60): 445.1 J/(mol K)
Rotational constants (GHz): 1.357, 0.821, 0.716

24
C6H12N2O4
O 0.4405 -1.7449 -2.0146
O 0.7632 0.4148 -2.4343
H 0.0367 -2.2376 -1.2855
C 2.1174 -0.9904 0.6089
O -1.9556 -1.1978 -0.3015
C -2.3512 0.1648 -0.0026
C 0.4136 -0.4516 -1.6801
H 2.3278 1.3557 -0.6681
H -3.7384 -0.2379 1.4093
H 2.5928 1.5251 1.0806
C 1.8395 1.3664 0.3118
H -3.0904 0.3767 -0.7720
H 1.6169 -1.9231 0.8555
H 2.8627 -0.7903 1.3751
N -2.9262 0.3500 1.2849
C 0.0095 -0.1387 -0.2208
H 2.6330 -1.1006 -0.3535
H -2.2566 0.1319 2.0112
N 1.1573 0.1111 0.6143
H -1.0380 1.5707 -1.0525
H -0.8953 1.5806 0.7177
C -1.0514 0.9559 -0.1577
H 1.1414 2.1982 0.3398
O -0.6490 -1.2889 0.3341

**CN(C)[C@]1(C(=O)O)C[C@@H](N)OO1, C6H12N2O4**

Frequencies (harmonic, cm-1): 58, 65, 124, 160, 191, 214, 236, 256, 278, 318, 356, 397, 412, 432, 473, 492, 520, 604, 702, 748, 762, 810, 816, 844, 858, 890, 908, 950, 976, 1048, 1068, 1071, 1115, 1138, 1148, 1183, 1200, 1224, 1279, 1298, 1313, 1322, 1337, 1411, 1430, 1449, 1482, 1492, 1502, 1509, 1526, 1528, 1685, 1851, 3022, 3029, 3102, 3108, 3112, 3116, 3137, 3149, 3180, 3490, 3566, 3595
Zero-point energy: 520.8 kJ/mol
Entropy at 298.15 K (vibrations below 60 cm^-1 counted as 60): 442.8 J/(mol K)
Rotational constants (GHz): 1.289, 0.958, 0.691

24
C6H12N2O4
C -0.2699 -0.9961 -0.9913
H -0.8263 2.9999 1.2431
N -0.7220 1.1999 0.1874
H -0.0587 1.6796 2.1536
C 0.2094 -2.2063 -0.1998
H 2.1472 -1.9132 -0.6778
O 0.8576 -0.4226 0.9986
H 0.0761 2.0541 -1.3977
H -2.5510 0.1620 -0.0538
H -0.5134 -3.0206 -0.1818
H -1.8473 0.0435 1.5754
O 0.9994 1.8910 -1.6682
N 1.4728 -2.6710 -0.6563
O 2.5045 0.3825 -1.0170
H -1.3512 -0.9796 -1.0544
C -1.9928 0.6951 0.7090
O 0.1778 -1.7067 1.1479
C 1.3982 0.8354 -0.9538
H 0.8173 2.4897 0.8489
H 0.1403 -0.9906 -1.9972
C 0.2580 0.1811 -0.1436
H -2.5899 1.5517 1.0127
C -0.1627 2.1414 1.1694
H 1.8265 -3.4002 -0.0534